Conformers, calculated (isolated molecules, atoms numbered as in the SMILES, hydrogens last, ±0.1 kcal/mol)

CO[C@H]1CCN[C@H]2S[C@@H](C)SC[C@]2(C)C1

conformer	shape	energy above the lowest (kcal/mol)
1	C1-O2-C3-C4 157°; N6 on C7 equatorial; C10 on C9 equatorial; C14 on C13 axial; C15 on C13 equatorial	0.00
2	C1-O2-C3-C4 79°; N6 on C7 equatorial; C10 on C9 equatorial; C14 on C13 axial; C15 on C13 equatorial	0.34
3	C1-O2-C3-C4 -63°; N6 on C7 equatorial; C10 on C9 equatorial; C14 on C13 axial; C15 on C13 equatorial	1.86
4	C1-O2-C3-C4 66°; N6 on C7 equatorial; C10 on C9 equatorial; C14 on C13 axial; C15 on C13 equatorial	2.10
5	C1-O2-C3-C4 158°; N6 on C7 equatorial; C10 on C9 equatorial; C14 on C13 axial; C15 on C13 equatorial	2.29

CO[C@H]1CCN[C@H]2S[C@@H](C)SC[C@@]2(C)C1

conformer	shape	energy above the lowest (kcal/mol)
1	C1-O2-C3-C4 154°	0.00
2	C1-O2-C3-C4 65°	0.27
3	C1-O2-C3-C4 63°	2.62
4	C1-O2-C3-C4 154°	2.88
5	C1-O2-C3-C4 70°	2.94